Proton affinities of O=C(O)C(=O)C(F)(F)F, calculated (isolated molecules, 298.15 K, from a machine-learned potential, ±2 kJ/mol)

| ion formed | atom | proton affinity (kJ/mol) |
| --- | --- | --- |
| O=C(C(O)=[OH+])C(F)(F)F | O | 719 |
| O=C(O)C(=[OH+])C(F)(F)F | O | 680 |
| O=C([OH2+])C(=O)C(F)(F)F | O | 641 |